## Computed geometry and vibrations (gas phase, Å, at the energy minimum)

### COC(=O)[C@H]1CC[C@H](C=O)[C@@H](CO)[C@](C(=O)O)(S(N)(=O)=O)O1, C11H17NO9S

Vibrational wavenumbers, cm⁻¹: 41, 53, 69, 81, 87, 90, 112, 138, 142, 150, 156, 162, 180, 189, 195, 220, 222, 243, 257, 296, 296, 320, 336, 346, 356, 393, 402, 429, 467, 475, 499, 517, 539, 562, 576, 605, 614, 654, 657, 688, 746, 765, 784, 801, 818, 831, 895, 919, 930, 955, 960, 970, 1001, 1010, 1041, 1062, 1103, 1106, 1114, 1143, 1156, 1164, 1181, 1186, 1205, 1208, 1213, 1222, 1238, 1284, 1297, 1301, 1321, 1338, 1346, 1376, 1392, 1396, 1402, 1412, 1415, 1421, 1428, 1433, 1482, 1498, 1499, 1505, 1508, 1513, 1615, 1776, 1791, 1809, 2917, 3038, 3046, 3059, 3066, 3071, 3079, 3094, 3108, 3118, 3139, 3157, 3188, 3450, 3588, 3760, 3764
Zero-point energy: 799.9 kJ/mol
Entropy at 298.15 K (vibrations below 60 cm^-1 counted as 60): 639.3 J/(mol K)
Rotational constants (GHz): 0.355, 0.259, 0.198

39
C11H17NO9S
H 1.8456 1.9176 1.3574
H -0.3993 2.7952 1.7903
H 4.8369 -1.6196 0.8316
O 3.4491 -0.1325 1.2456
H -3.6498 -0.3233 0.7913
C 2.6726 -0.3143 0.1778
H 0.9835 0.8593 2.4536
H 5.2935 -0.3691 2.0239
O -1.5604 1.8542 -1.7672
H -2.1746 1.8697 3.0516
C -0.6915 -0.2150 -0.9536
C 1.2293 0.0341 0.4857
S -0.4810 -1.9666 -1.5063
C 1.0080 1.2242 1.4262
C -2.9736 -0.7271 0.0399
N 0.6689 -1.9339 -2.6376
H -3.2510 -1.0663 -1.8359
H -2.9789 -1.8115 0.1387
H 1.5512 -1.5946 -2.2595
O 0.0671 -2.6334 -0.3667
H -0.1457 2.4502 0.0971
C -1.9766 0.9374 2.4901
O 0.6194 0.2749 -0.7745
H 5.2811 0.0045 0.2766
C -1.5508 -0.1949 0.3151
O -2.0547 -0.1339 3.0399
C -1.2009 0.6208 -2.1379
C -1.5723 1.1551 1.0487
O -1.1763 0.2591 -3.2841
C 4.8090 -0.5612 1.0745
O 3.0559 -0.7580 -0.8747
H -1.8367 2.3069 -2.5751
H 0.3581 -1.4241 -3.4554
H 0.8306 -0.8793 0.9266
O -1.6998 -2.4217 -2.0986
O -3.4717 -0.3482 -1.2316
H -2.3397 1.7975 0.6074
H -1.1043 -0.9159 0.9996
C -0.2703 1.9835 1.0695

### CC(=O)CCBc1ccccc1, C10H13BO

Vibrational wavenumbers, cm⁻¹: 15, 34, 50, 66, 103, 108, 179, 202, 233, 350, 403, 433, 446, 468, 526, 593, 608, 626, 705, 749, 779, 799, 852, 870, 925, 952, 957, 984, 1000, 1014, 1017, 1043, 1050, 1067, 1097, 1128, 1165, 1175, 1188, 1203, 1228, 1299, 1317, 1345, 1357, 1387, 1400, 1438, 1458, 1470, 1476, 1487, 1527, 1615, 1643, 1775, 2563, 2981, 3023, 3044, 3054, 3075, 3113, 3164, 3174, 3177, 3186, 3197, 3206
Zero-point energy: 540.4 kJ/mol
Entropy at 298.15 K (vibrations below 60 cm^-1 counted as 60): 470.3 J/(mol K)
Rotational constants (GHz): 3.245, 0.310, 0.289

25
C10H13BO
H 0.4918 -5.6223 0.1989
H -1.2606 -2.3234 0.4331
B -0.0933 0.3715 0.7400
H -0.7709 5.0204 0.8552
H 1.4605 -0.9532 0.1429
C -0.4734 2.8932 0.8198
H -0.7664 2.7595 1.8530
C -0.1859 -2.2302 0.6140
C -0.0899 4.3369 -1.0632
C 0.2920 3.2371 -1.8281
C -0.0961 1.7660 0.0724
C -0.4754 4.1660 0.2627
C 0.4802 -3.4855 0.0913
H -0.0857 5.3257 -1.5007
H -0.1679 -4.8147 1.6448
O 1.4354 -3.4455 -0.6524
C -0.1101 -4.7933 0.5566
H -0.0799 -2.2383 1.7032
C 0.3660 -0.9404 0.0273
H -0.4153 0.3195 1.8946
H 0.5813 1.1210 -1.8686
H 0.5935 3.3738 -2.8571
C 0.2839 1.9685 -1.2652
H -1.1287 -4.8889 0.1791
H 0.2150 -0.9234 -1.0535

### CCOc1cccc(OCOCN)c1, C10H15NO3

Vibrational wavenumbers, cm⁻¹: 33, 36, 62, 82, 112, 129, 151, 199, 237, 257, 270, 316, 343, 372, 442, 456, 466, 489, 540, 610, 631, 666, 700, 750, 775, 830, 838, 869, 871, 890, 925, 944, 978, 987, 1012, 1053, 1096, 1108, 1111, 1152, 1158, 1178, 1181, 1190, 1213, 1291, 1297, 1311, 1327, 1346, 1365, 1402, 1404, 1420, 1432, 1445, 1494, 1494, 1506, 1510, 1522, 1526, 1536, 1642, 1657, 1678, 3015, 3043, 3046, 3053, 3058, 3109, 3133, 3134, 3140, 3190, 3214, 3230, 3231, 3528, 3614
Zero-point energy: 646.3 kJ/mol
Entropy at 298.15 K (vibrations below 60 cm^-1 counted as 60): 496.3 J/(mol K)
Rotational constants (GHz): 1.063, 0.371, 0.312

29
C10H15NO3
H 0.0535 2.0396 3.1047
H 1.6562 -1.9207 -3.8763
C -0.0965 -2.1404 -2.1597
H 0.2576 1.0737 5.3965
H -2.5445 2.7868 -0.5955
C -0.6497 0.5264 1.0408
H -1.6434 2.3436 1.6485
C 0.4101 0.4494 4.5176
O -0.6983 -0.8773 -2.3646
H -0.5802 -2.6547 -1.3300
H 3.0455 -2.0253 -2.7713
C -0.9016 -0.0832 -1.2680
O -0.0885 0.1779 2.2283
C -1.4294 1.6595 0.8435
H 1.4770 0.3871 4.3149
O 1.2560 -2.0837 -1.8617
H 0.0392 -0.5504 4.7324
H -0.2700 -2.6677 -3.0992
H 0.2684 -1.1946 0.1710
H -2.0818 1.2342 -2.4762
H 2.6187 0.1942 -2.1169
C 2.0705 -1.5728 -2.9277
C -1.9367 1.9078 -0.4335
C -1.6835 1.0535 -1.4891
C -0.3753 -0.3497 -0.0150
N 2.2156 -0.1535 -2.9754
H -1.3912 1.1067 3.5304
H 1.3202 0.2960 -3.1037
C -0.3177 1.0376 3.3352

### C=CC/C(CCl)=N/C, C6H10ClN

Vibrational wavenumbers, cm⁻¹: 38, 53, 81, 89, 159, 211, 310, 321, 367, 417, 532, 581, 703, 762, 832, 904, 943, 946, 952, 1025, 1046, 1094, 1110, 1155, 1175, 1246, 1272, 1300, 1323, 1336, 1433, 1456, 1479, 1486, 1506, 1527, 1687, 1718, 3021, 3044, 3090, 3107, 3113, 3136, 3140, 3154, 3173, 3235
Zero-point energy: 393.5 kJ/mol
Entropy at 298.15 K (vibrations below 60 cm^-1 counted as 60): 412.8 J/(mol K)
Rotational constants (GHz): 1.959, 1.191, 0.824

18
C6H10ClN
C -0.3665 0.3304 1.2615
C 0.5188 0.2539 0.0430
H -2.3024 -1.5696 1.7588
H 2.6670 0.3264 -1.4713
C 2.0174 1.2030 -1.5021
H 0.8289 -1.0167 -1.6900
H -0.1342 -0.5064 1.9242
H -0.3768 -1.6124 -0.5305
H 2.6391 2.0925 -1.5367
Cl 1.8173 -2.1120 0.1392
H -0.1351 1.2617 1.7755
H -2.1831 1.1230 0.2998
H 1.4295 1.1707 -2.4214
C 0.5679 -1.0891 -0.6405
C -1.8166 0.2820 0.8783
H -3.6760 -0.7107 0.8684
C -2.6415 -0.7196 1.1804
N 1.1463 1.2929 -0.3367